Conformers of CC(=S)Oc1ccccc1 (computed, gas phase, atoms numbered as in the SMILES, hydrogens last, ±0.004 eV):

conformer: shape | ΔE (eV)
1: C1-C2-O4-C5 179°; C2-O4-C5-C6 89° | 0.000
2: C1-C2-O4-C5 -1°; C2-O4-C5-C6 93° | 0.191